## Tautomers, calculated (gas phase, 298.15 K, from a machine-learned potential, ±0.03 eV)

tautomer A,tautomer B,ΔH (A to B) (eV),ΔG (A to B) (eV)
C=CCN=C(O)C(CC)CN,C=CCNC(=O)C(CC)CN,-0.534,-0.583
C=CCNC(O)=C(CC)CN,C=CCNC(=O)C(CC)CN,-0.994,-1.057
C=CCN=C(O)C(CC)CS,C=CCNC(=O)C(CC)CS,-0.612,-0.638
C=CCNC(O)=C(CC)CS,C=CCNC(=O)C(CC)CS,-1.065,-1.067
C=CCNC(O)=C(C=[N+]([O-])O)CO,C=CCNC(=O)C(CO)C[N+](=O)[O-],-1.087,-1.058
C=CCN=C(O)C(C=[N+]([O-])O)CO,C=CCNC(=O)C(CO)C[N+](=O)[O-],-1.134,-1.149
C=CCN=C(O)C(CO)C[N+](=O)[O-],C=CCNC(=O)C(CO)C[N+](=O)[O-],-0.613,-0.616
C=CCNC(O)=C(CO)C[N+](=O)[O-],C=CCNC(=O)C(CO)C[N+](=O)[O-],-0.957,-0.928
CC(O)=C(C)C(=O)NCC(=O)O,CC(=O)C(C)C(=O)NCC(=O)O,-0.046,-0.055
C=C(O)C(C)C(O)=NCC(=O)O,CC(=O)C(C)C(=O)NCC(=O)O,-1.033,-1.063
CC(=O)C(C)C(=O)NC=C(O)O,CC(=O)C(C)C(=O)NCC(=O)O,-0.814,-0.817
CC(=O)C(CC1CC1)C(O)=NCC(F)(F)F,CC(=O)C(CC1CC1)C(=O)NCC(F)(F)F,-0.519,-0.534
C=C(O)C(CC1CC1)C(O)=NCC(F)(F)F,CC(=O)C(CC1CC1)C(=O)NCC(F)(F)F,-1.091,-1.120
C=C(O)C(CC1CC1)C(=O)NCC(F)(F)F,CC(=O)C(CC1CC1)C(=O)NCC(F)(F)F,-0.558,-0.580
C=C(O)C(CC1CC1)=C(O)NCC(F)(F)F,CC(=O)C(CC1CC1)C(=O)NCC(F)(F)F,-1.534,-1.567
C=C(O)C(CCO)C(=O)NCC(C)C,CC(=O)C(CCO)C(=O)NCC(C)C,-0.577,-0.578
CC(=O)C(CCO)=C(O)NCC(C)C,CC(=O)C(CCO)C(=O)NCC(C)C,-0.312,-0.317
CC(=O)C(CCO)C(O)=NCC(C)C,CC(=O)C(CCO)C(=O)NCC(C)C,-0.653,-0.654
C=C(O)C(CCO)=C(O)NCC(C)C,CC(=O)C(CCO)C(=O)NCC(C)C,-1.489,-1.511
C=C(O)C(CS(C)(=O)=O)=C(O)NCN,CC(=O)C(CS(C)(=O)=O)C(=O)NCN,-1.091,-1.163
C=C(O)C(CS(C)(=O)=O)C(O)=NCN,CC(=O)C(CS(C)(=O)=O)C(=O)NCN,-1.018,-1.078
CC(O)=C(CS(C)(=O)=O)C(O)=NCN,CC(=O)C(CS(C)(=O)=O)C(=O)NCN,-0.485,-0.540
CC(=O)C(CS(C)(=O)=O)=C(O)NCN,CC(=O)C(CS(C)(=O)=O)C(=O)NCN,-0.362,-0.430
CC(=O)C(CS)=C(O)NCC#N,CC(=O)C(CS)C(=O)NCC#N,-0.185,-0.205
C=C(O)C(CS)C(O)=NCC#N,CC(=O)C(CS)C(=O)NCC#N,-1.084,-1.107
CC(O)=C(CS)C(O)=NCC#N,CC(=O)C(CS)C(=O)NCC#N,-0.866,-0.857
CC(=O)C(CS)C(O)=NCC#N,CC(=O)C(CS)C(=O)NCC#N,-0.467,-0.486
CC(O)=CC(C(=N)O)C(O)=NCC(C)C,CC(=O)CC(C(N)=O)C(=O)NCC(C)C,-1.650,-1.661
C=C(O)CC(C(=N)O)C(=O)NCC(C)C,CC(=O)CC(C(N)=O)C(=O)NCC(C)C,-1.034,-1.067
CC(=O)CC(C(N)=O)=C(O)NCC(C)C,CC(=O)CC(C(N)=O)C(=O)NCC(C)C,-0.473,-0.501
CC(O)=CC(C(=N)O)=C(O)NCC(C)C,CC(=O)CC(C(N)=O)C(=O)NCC(C)C,-1.561,-1.613
CC(O)=CN=C(O)C(CN)N(C)C,CC(=O)CNC(=O)C(CN)N(C)C,-0.574,-0.629
CC(O)=CNC(=O)C(CN)N(C)C,CC(=O)CNC(=O)C(CN)N(C)C,-0.322,-0.385
CC(=O)CN=C(O)C(CN)N(C)C,CC(=O)CNC(=O)C(CN)N(C)C,-0.498,-0.526
CC(=O)CNC(O)=C(CN)N(C)C,CC(=O)CNC(=O)C(CN)N(C)C,-0.996,-0.991
C=C(O)NC(CC(C)C)=C(O)NCN,CC(=O)NC(CC(C)C)C(=O)NCN,-1.987,-2.070
C=C(O)NC(CC(C)C)C(O)=NCN,CC(=O)NC(CC(C)C)C(=O)NCN,-1.652,-1.744
CC(=O)NC(CC(C)C)=C(O)NCN,CC(=O)NC(CC(C)C)C(=O)NCN,-0.916,-0.962
CC(O)=NC(CC(C)C)=C(O)NCN,CC(=O)NC(CC(C)C)C(=O)NCN,-1.548,-1.580
C=C(O)NC(CC(F)(F)F)=C(O)NCC(C)(C)C,CC(=O)NC(CC(F)(F)F)C(=O)NCC(C)(C)C,-2.214,-2.222
CC(O)=NC(CC(F)(F)F)=C(O)NCC(C)(C)C,CC(=O)NC(CC(F)(F)F)C(=O)NCC(C)(C)C,-1.611,-1.622
CC(=O)NC(CC(F)(F)F)=C(O)NCC(C)(C)C,CC(=O)NC(CC(F)(F)F)C(=O)NCC(C)(C)C,-0.967,-0.976
C=C(O)NC(CC(F)(F)F)C(=O)NCC(C)(C)C,CC(=O)NC(CC(F)(F)F)C(=O)NCC(C)(C)C,-1.150,-1.176